# Calculated tautomers (isolated molecules, 298.15 K, ±0.4 kcal/mol)

tautomer A: tautomer B | ΔH (A to B) (kcal/mol) | ΔG (A to B) (kcal/mol)
NCC(N)CC(N)=O: N=C(O)CC(N)CN | 12.9 | 13.5
NCC(N)CC(N)=O: NCC(N)C=C(N)O | 23.3 | 23.7
[N-]=[N+]=NC=CCC(=O)O: [N-]=[N+]=NC=CC=C(O)O | 18.2 | 19.0
[N-]=[N+]=NC=CCC(=O)O: [N-]=[NH+]N=CC=CC(=O)O | 30.1 | 29.7
O=[N+]([O-])C1CSC1F: [O-][N+](O)=C1CSC1F | 13.0 | 12.7
O=CCCC(=O)C1CC1: OC=CC=C(O)C1CC1 | 19.2 | 19.3
O=CCCC(=O)C1CC1: O=CCC=C(O)C1CC1 | 13.1 | 13.8
O=CCCC(=O)C1CC1: OC=CCC(O)=C1CC1 | 31.3 | 31.7
O=CCCC(=O)C1CC1: O=C(CC=CO)C1CC1 | 8.0 | 8.5
CCC(=O)NCF: CCC(O)=NCF | 11.8 | 11.7
CCC(=O)NCF: CC=C(O)NCF | 22.1 | 22.2
C=NOC(=O)CC: C=NOC(O)=CC | 21.5 | 21.2
COC(=O)CSC: COC(O)=CSC | 24.4 | 24.5
OCc1ccn[nH]1: OCc1cc[nH]n1 | -0.6 | -0.6